Geometry and vibrations (computed, gas phase, Å, at the energy minimum)

C=CC/C=C\[C@H](C=O)C1CC1, C10H14O:

25
C=CC/C=C\[C@H](C=O)C1CC1
C -1.2695 -1.2783 -1.4158
C -0.1993 -0.3557 -1.9206
H -0.1116 -0.6365 3.7390
H -2.0342 0.3094 1.5522
H 0.6271 -2.4007 -1.7124
H -0.3572 2.5185 1.4596
C -0.1236 -1.8202 -2.2292
H -0.2386 2.1843 -0.8695
H 2.8588 0.9762 -0.8844
H 1.0365 -0.5277 -0.1918
C 0.1855 1.4270 -0.2184
C 2.0608 0.6762 -1.5890
C 0.7683 0.2341 -0.9300
H -0.3211 -2.1348 -3.2420
C 0.1368 1.6222 1.1016
H -2.3972 -0.8084 2.9808
C -0.4225 -0.1014 2.8488
H 1.1779 1.2897 2.9192
H -2.2423 -1.2326 -1.8802
C 0.6529 0.7003 2.1633
H 1.4001 0.0129 1.7611
C -1.6852 -0.2043 2.4376
H -1.2800 -1.4903 -0.3559
O 2.2339 0.7443 -2.7799
H -0.4564 0.2960 -2.7440

Harmonic vibrations (cm^-1): 21, 40, 67, 73, 116, 148, 169, 200, 277, 299, 352, 425, 447, 528, 585, 606, 684, 765, 775, 830, 842, 893, 915, 941, 949, 957, 969, 1005, 1012, 1026, 1044, 1054, 1078, 1093, 1127, 1133, 1188, 1200, 1225, 1235, 1259, 1285, 1296, 1326, 1347, 1406, 1428, 1442, 1452, 1477, 1491, 1521, 1689, 1704, 1779, 2915, 3032, 3040, 3066, 3139, 3141, 3146, 3146, 3157, 3163, 3176, 3228, 3241, 3242
Zero-point energy: 134.4 kcal/mol
Entropy at 298.15 K (vibrations below 60 cm^-1 counted as 60): 458.2 J/(mol K)
Rotational constants (GHz): 1.551, 0.717, 0.550

C=C/C=C(/C(=O)Oc1ccccc1)S(C)(=O)=O, C12H12O4S:

29
C=C/C=C(/C(=O)Oc1ccccc1)S(C)(=O)=O
O -0.1328 0.1379 -0.7598
C 1.3797 -2.5115 -0.4922
H 2.3452 -2.3935 -0.0081
C -0.7042 3.1411 -2.8003
C -0.1379 2.3022 -1.8473
C -1.8066 2.7242 -3.5396
H 2.1135 -1.3611 5.6009
H 0.7246 0.6253 2.8630
H 1.3545 -2.3528 3.4795
S 0.1155 -2.3623 0.7292
O -0.4991 1.4942 1.0095
C -1.7956 0.6132 -2.3754
C 0.3059 -0.7204 1.3795
C 1.2984 -1.2909 3.6522
H -2.1947 -0.3723 -2.1826
C -0.1661 0.4339 0.5578
C 1.7079 -0.7497 4.8088
H 0.7120 2.6129 -1.2590
O -1.1606 -2.4208 0.0852
H -2.2412 3.3829 -4.2773
H -0.2832 4.1230 -2.9615
C -2.3502 1.4621 -3.3272
C -0.6987 1.0511 -1.6536
O 0.4236 -3.2979 1.7706
H 1.6392 0.3158 4.9843
H 1.2211 -1.7710 -1.2679
H -3.2075 1.1365 -3.8983
H 1.2742 -3.5202 -0.8871
C 0.7633 -0.4323 2.6164

Harmonic vibrations (cm^-1): 21, 30, 36, 62, 70, 117, 153, 161, 178, 202, 220, 252, 269, 311, 317, 357, 393, 408, 418, 434, 504, 523, 539, 569, 622, 670, 679, 700, 748, 759, 788, 814, 845, 853, 932, 962, 976, 976, 981, 984, 986, 1005, 1019, 1034, 1042, 1045, 1094, 1173, 1174, 1182, 1227, 1230, 1258, 1318, 1323, 1343, 1348, 1350, 1380, 1452, 1456, 1470, 1491, 1529, 1623, 1644, 1649, 1671, 1793, 3063, 3140, 3149, 3164, 3188, 3196, 3197, 3206, 3213, 3220, 3237, 3255
Zero-point energy: 137.8 kcal/mol
Entropy at 298.15 K (vibrations below 60 cm^-1 counted as 60): 543.4 J/(mol K)
Rotational constants (GHz): 0.879, 0.244, 0.206

C=C/C=C(\C(=O)Oc1ccccc1)S(C)(=O)=O, C12H12O4S:

29
C=C/C=C(\C(=O)Oc1ccccc1)S(C)(=O)=O
C 2.8944 3.9298 0.2354
H 1.4486 -4.3502 -1.7726
C 2.2194 2.7725 0.2585
C -0.2121 -1.8870 -0.1912
H -2.1225 2.3060 -1.6953
H -3.5883 1.8154 -0.8000
H 1.1428 -1.8808 -1.8452
C -0.7170 -3.9912 0.8111
H 2.7342 1.8249 0.2161
O -1.9347 3.3956 0.8394
C -2.5264 1.6291 -0.9479
C -0.0358 1.6984 0.3749
O 1.5089 -0.0792 0.7769
C 0.1225 -4.6171 -0.1045
S -1.7732 1.9899 0.6063
C -0.8903 -2.6119 0.7729
H 3.9713 3.9508 0.1608
O -0.4512 -0.5097 -0.2575
H -1.5373 -2.0951 1.4673
C 0.7943 -3.8650 -1.0628
C 0.7736 2.7743 0.3568
C 0.6297 -2.4853 -1.1118
H -2.3449 0.5910 -1.2014
H 2.3775 4.8782 0.2982
C 0.4551 0.2962 0.3442
H -1.2389 -4.5743 1.5559
H 0.2882 3.7425 0.4151
H 0.2527 -5.6891 -0.0721
O -2.2407 1.0415 1.5724

Harmonic vibrations (cm^-1): 7, 29, 38, 60, 68, 120, 130, 152, 166, 200, 238, 261, 270, 316, 325, 347, 390, 416, 419, 446, 502, 524, 527, 556, 623, 656, 673, 702, 746, 765, 791, 846, 847, 868, 936, 960, 967, 976, 982, 985, 985, 1006, 1019, 1028, 1036, 1044, 1092, 1173, 1174, 1179, 1199, 1231, 1236, 1321, 1322, 1347, 1350, 1360, 1376, 1456, 1459, 1470, 1491, 1528, 1629, 1644, 1649, 1678, 1795, 3066, 3151, 3165, 3166, 3188, 3196, 3199, 3204, 3211, 3216, 3218, 3251
Zero-point energy: 137.7 kcal/mol
Entropy at 298.15 K (vibrations below 60 cm^-1 counted as 60): 545.4 J/(mol K)
Rotational constants (GHz): 0.702, 0.271, 0.215

CN(C)/C=C/C=C\N, C6H12N2:

20
CN(C)/C=C/C=C\N
C 1.5238 -1.4519 -0.0147
N -1.7371 0.3717 0.4362
H -3.2707 -0.9090 -0.1466
C 2.8561 -1.3166 -0.1302
N 3.5655 -0.1125 -0.0682
H -2.1759 2.3783 0.6944
H 1.1274 -2.4583 -0.0290
H 3.4793 -2.1952 -0.2161
H -0.9244 2.0748 -0.5301
H 4.4315 -0.1289 -0.5797
C -0.7509 -0.5719 0.1994
C 0.5795 -0.3618 0.1302
C -2.9897 0.1364 -0.2542
C -1.3217 1.7536 0.4428
H 0.9614 0.6476 0.2146
H 3.0267 0.7017 -0.3147
H -1.1327 -1.5827 0.1050
H -2.9274 0.3698 -1.3248
H -3.7705 0.7509 0.1899
H -0.5504 1.9041 1.1959

Harmonic vibrations (cm^-1): 52, 110, 129, 179, 232, 238, 256, 278, 348, 370, 448, 519, 547, 666, 674, 748, 818, 879, 927, 961, 1033, 1084, 1105, 1124, 1130, 1174, 1195, 1256, 1310, 1336, 1351, 1380, 1446, 1455, 1474, 1492, 1498, 1515, 1528, 1657, 1674, 1720, 2963, 2976, 3083, 3084, 3129, 3132, 3155, 3173, 3179, 3202, 3562, 3664
Zero-point energy: 111.0 kcal/mol
Entropy at 298.15 K (vibrations below 60 cm^-1 counted as 60): 399.0 J/(mol K)
Rotational constants (GHz): 5.424, 0.830, 0.737

CN(C)/C=C\C=C\N, C6H12N2:

20
CN(C)/C=C\C=C\N
H 0.5250 0.5434 1.3233
H -0.2301 -2.8442 0.7342
C 0.3661 2.5988 1.0264
C -0.0798 -1.7875 0.5189
H 0.6325 3.8678 2.5839
H -0.6079 -1.2086 1.2719
H 0.0619 3.4054 0.3708
N 1.0079 3.0197 2.1935
H -0.7470 -2.2578 -2.7261
C -0.6670 -0.1905 -1.2410
C -0.3682 0.9866 -0.6478
C 0.1962 1.3204 0.6478
H -1.0584 -0.1317 -2.2491
H -0.5062 -3.4713 -1.4648
H 1.0841 2.3045 2.8991
C -0.2289 -2.4709 -1.7933
H -0.6027 1.8477 -1.2636
N -0.6236 -1.5044 -0.7874
H 0.9946 -1.5722 0.5907
H 0.8514 -2.4553 -1.9876

Harmonic vibrations (cm^-1): 55, 99, 133, 178, 234, 246, 269, 316, 339, 359, 418, 503, 533, 670, 733, 772, 831, 839, 928, 969, 1031, 1079, 1086, 1128, 1144, 1176, 1213, 1273, 1297, 1343, 1348, 1405, 1447, 1459, 1490, 1493, 1504, 1517, 1531, 1646, 1677, 1719, 2969, 2972, 3079, 3086, 3128, 3136, 3143, 3169, 3171, 3196, 3554, 3658
Zero-point energy: 111.1 kcal/mol
Entropy at 298.15 K (vibrations below 60 cm^-1 counted as 60): 398.6 J/(mol K)
Rotational constants (GHz): 5.644, 0.835, 0.747

FC(F)(F)Oc1ccc2[nH]ccc2n1, C8H5F3N2O:

19
FC(F)(F)Oc1ccc2[nH]ccc2n1
H -1.4637 0.9660 -2.5559
F -2.3400 -2.5812 0.7144
C 0.0565 -1.0488 0.7963
H 1.4665 -0.7605 2.3964
C -0.2395 0.5740 -0.7174
C -0.0782 2.5001 -1.8422
C -0.7291 1.2966 -1.8446
H 1.3755 3.3437 -0.5531
F -0.7851 -3.4501 -0.4928
O -0.2114 -2.2979 1.3341
N 0.7901 2.5626 -0.7772
C 1.0196 -0.3210 1.5190
H 2.0956 1.5345 1.5986
C -1.1235 -3.1075 0.7425
N -0.5675 -0.6592 -0.2788
F -1.1710 -4.2115 1.4758
H -0.1635 3.3296 -2.5214
C 1.3602 0.9398 1.0758
C 0.7087 1.3909 -0.0695

Harmonic vibrations (cm^-1): 30, 70, 114, 160, 214, 287, 327, 362, 377, 434, 453, 463, 522, 576, 613, 625, 649, 670, 710, 744, 767, 795, 820, 843, 881, 907, 920, 959, 1005, 1085, 1108, 1140, 1210, 1246, 1248, 1266, 1273, 1316, 1356, 1364, 1450, 1468, 1533, 1548, 1624, 1669, 3197, 3229, 3261, 3280, 3692
Zero-point energy: 79.9 kcal/mol
Entropy at 298.15 K (vibrations below 60 cm^-1 counted as 60): 427.3 J/(mol K)
Rotational constants (GHz): 1.833, 0.405, 0.352